## Effects of one substituent (calculated, isolated molecules, 298.15 K, ±0.5 kcal/mol)

### Bond dissociation enthalpy

substituent: molecule, product, bond dissociation enthalpy (kcal/mol)
tert-butyl: CC(C)(C)c1cnccc1C(F)(F)F, CC(C)(C)c1cnc[c]c1C(F)(F)F + [H], 113.1
dimethylamino: CN(C)c1cnccc1C(F)(F)F, CN(C)c1cnc[c]c1C(F)(F)F + [H], 113.9
isopropyl: CC(C)c1cnccc1C(F)(F)F, CC(C)c1cnc[c]c1C(F)(F)F + [H], 114.1
benzyl: FC(F)(F)c1ccncc1Cc1ccccc1, FC(F)(F)c1[c]cncc1Cc1ccccc1 + [H], 114.1
amino: Nc1cnccc1C(F)(F)F, Nc1cnc[c]c1C(F)(F)F + [H], 114.2
methoxy: COc1cnccc1C(F)(F)F, COc1cnc[c]c1C(F)(F)F + [H], 114.2
ethyl: CCc1cnccc1C(F)(F)F, CCc1cnc[c]c1C(F)(F)F + [H], 114.3
mercapto: FC(F)(F)c1ccncc1S, FC(F)(F)c1[c]cncc1S + [H], 114.3
phenyl: FC(F)(F)c1ccncc1-c1ccccc1, FC(F)(F)c1[c]cncc1-c1ccccc1 + [H], 114.3
bromo: FC(F)(F)c1ccncc1Br, FC(F)(F)c1[c]cncc1Br + [H], 114.4
vinyl: C=Cc1cnccc1C(F)(F)F, C=Cc1cnc[c]c1C(F)(F)F + [H], 114.5
hydroxymethyl: OCc1cnccc1C(F)(F)F, OCc1cnc[c]c1C(F)(F)F + [H], 114.5
carbamoyl: NC(=O)c1cnccc1C(F)(F)F, NC(=O)c1cnc[c]c1C(F)(F)F + [H], 114.5
methoxycarbonyl: COC(=O)c1cnccc1C(F)(F)F, COC(=O)c1cnc[c]c1C(F)(F)F + [H], 114.6
methylsulfonyl: CS(=O)(=O)c1cnccc1C(F)(F)F, CS(=O)(=O)c1cnc[c]c1C(F)(F)F + [H], 114.6
fluoro: Fc1cnccc1C(F)(F)F, Fc1cnc[c]c1C(F)(F)F + [H], 114.7
H: FC(F)(F)c1ccncc1, FC(F)(F)c1[c]cncc1 + [H], 114.7
ethynyl: C#Cc1cnccc1C(F)(F)F, C#Cc1cnc[c]c1C(F)(F)F + [H], 114.8
formyl: O=Cc1cnccc1C(F)(F)F, O=Cc1cnc[c]c1C(F)(F)F + [H], 114.9
nitro: O=[N+]([O-])c1cnccc1C(F)(F)F, O=[N+]([O-])c1cnc[c]c1C(F)(F)F + [H], 115.1

### Deprotonation enthalpy

substituent: molecule, product, deprotonation enthalpy (kcal/mol)
acetyl: CC(=O)CNC(=O)C(N)Cc1ccccc1, CC(=O)CNC(=O)C([NH-])Cc1ccccc1, 368.4
fluoro: NC(Cc1ccccc1)C(=O)NCF, [NH-]C(Cc1ccccc1)C(=O)NCF, 370.2
acetoxy: CC(=O)OCNC(=O)C(N)Cc1ccccc1, CC(=O)OCNC(=O)C([NH-])Cc1ccccc1, 371.1
methylthio: CSCNC(=O)C(N)Cc1ccccc1, CSCNC(=O)C([NH-])Cc1ccccc1, 371.7
aminomethyl: NCCNC(=O)C(N)Cc1ccccc1, [NH-]C(Cc1ccccc1)C(=O)NCCN, 372.0
methoxy: COCNC(=O)C(N)Cc1ccccc1, COCNC(=O)C([NH-])Cc1ccccc1, 372.2
amino: NCNC(=O)C(N)Cc1ccccc1, [NH-]C(Cc1ccccc1)C(=O)NCN, 372.6
dimethylamino: CN(C)CNC(=O)C(N)Cc1ccccc1, CN(C)CNC(=O)C([NH-])Cc1ccccc1, 372.7
ethynyl: C#CCNC(=O)C(N)Cc1ccccc1, C#CCNC(=O)C([NH-])Cc1ccccc1, 373.1
methoxycarbonyl: COC(=O)CNC(=O)C(N)Cc1ccccc1, COC(=O)CNC(=O)C([NH-])Cc1ccccc1, 373.2
tert-butyl: CC(C)(C)CNC(=O)C(N)Cc1ccccc1, CC(C)(C)CNC(=O)C([NH-])Cc1ccccc1, 373.5
2-furyl: NC(Cc1ccccc1)C(=O)NCc1ccco1, [NH-]C(Cc1ccccc1)C(=O)NCc1ccco1, 373.7
acetamido: CC(=O)NCNC(=O)C(N)Cc1ccccc1, CC(=O)NCNC(=O)C([NH-])Cc1ccccc1, 373.7
vinyl: C=CCNC(=O)C(N)Cc1ccccc1, C=CCNC(=O)C([NH-])Cc1ccccc1, 373.8
isopropyl: CC(C)CNC(=O)C(N)Cc1ccccc1, CC(C)CNC(=O)C([NH-])Cc1ccccc1, 374.0
cyclopropyl: NC(Cc1ccccc1)C(=O)NCC1CC1, [NH-]C(Cc1ccccc1)C(=O)NCC1CC1, 375.0
H: CNC(=O)C(N)Cc1ccccc1, CNC(=O)C([NH-])Cc1ccccc1, 375.4
methyl: CCNC(=O)C(N)Cc1ccccc1, CCNC(=O)C([NH-])Cc1ccccc1, 375.6
ethyl: CCCNC(=O)C(N)Cc1ccccc1, CCCNC(=O)C([NH-])Cc1ccccc1, 376.1

dimethylamino: CN(C)C(N)CCCl, CN(C)C([NH-])CCCl, 380.5
4-methoxyphenyl: COc1ccc(C(N)CCCl)cc1, COc1ccc(C([NH-])CCCl)cc1, 381.2
benzyl: NC(CCCl)Cc1ccccc1, [NH-]C(CCCl)Cc1ccccc1, 381.4
tert-butyl: CC(C)(C)C(N)CCCl, CC(C)(C)C([NH-])CCCl, 383.2
methoxymethyl: COCC(N)CCCl, COCC([NH-])CCCl, 384.7
H: NCCCCl, [NH-]CCCCl, 389.0